A relaxed molecule: calculated positions (Å); atoms in the order of the SMILES, hydrogens last

NCC=C=Cc1ccc([N+](=O)[O-])cc1

{"atoms": ["N", "C", "C", "C", "C", "C", "C", "C", "C", "N", "O", "O", "C", "C", "H", "H", "H", "H", "H", "H", "H", "H", "H", "H"],
 "positions": [[-2.506, 0.284, -2.833], [-3.16, -0.835, -2.185], [-2.294, -1.713, -1.304], [-1.013, -1.529, -1.128], [0.27, -1.302, -0.959], [0.829, -0.444, 0.095], [2.212, -0.247, 0.154], [2.777, 0.561, 1.131], [1.939, 1.171, 2.048], [2.525, 2.027, 3.085], [3.739, 2.16, 3.09], [1.762, 2.556, 3.88], [0.561, 0.997, 2.022], [0.014, 0.187, 1.042], [-1.745, -0.044, -3.411], [-2.093, 0.896, -2.141], [-3.614, -1.464, -2.953], [-3.986, -0.454, -1.581], [-2.781, -2.544, -0.802], [0.98, -1.775, -1.629], [2.85, -0.732, -0.571], [3.841, 0.722, 1.19], [-0.053, 1.489, 2.758], [-1.055, 0.034, 1.005]]}

Double bonds: C3=C4, C4=C5, N10=O11
Aromatic bonds: C6:C7, C6:C14, C7:C8, C8:C9, C9:C13, C13:C14

Angles: N1–C2–C3 117°, C2–C3–C4 124°, C3–C4–C5 178°, C4–C5–C6 124°, C5–C6–C7 119°, C5–C6–C14 122°, C7–C6–C14 119°, C6–C7–C8 121°, C7–C8–C9 118°, C8–C9–N10 119°, C8–C9–C13 122°, N10–C9–C13 119°, C9–N10–O11 118°, C9–N10–O12 118°, O11–N10–O12 125°, C9–C13–C14 119°, C6–C14–C13 121°